**Calculated bond dissociation enthalpy by substituent (isolated molecules, 298.15 K, machine-learned potential, ±0.6 kcal/mol)**

substituent	molecule	product	bond dissociation enthalpy (kcal/mol)
dimethylamino	CCc1ccc2cc(N(C)C)oc2c1	CCc1[c]c2oc(N(C)C)cc2cc1 + [H]	114.6
amino	CCc1ccc2cc(N)oc2c1	CCc1[c]c2oc(N)cc2cc1 + [H]	114.7
cyclopropyl	CCc1ccc2cc(C3CC3)oc2c1	CCc1[c]c2oc(C3CC3)cc2cc1 + [H]	114.7
tert-butyl	CCc1ccc2cc(C(C)(C)C)oc2c1	CCc1[c]c2oc(C(C)(C)C)cc2cc1 + [H]	114.7
isopropyl	CCc1ccc2cc(C(C)C)oc2c1	CCc1[c]c2oc(C(C)C)cc2cc1 + [H]	114.8
acetamido	CCc1ccc2cc(NC(C)=O)oc2c1	CCc1[c]c2oc(NC(C)=O)cc2cc1 + [H]	114.8
ethyl	CCc1ccc2cc(CC)oc2c1	CCc1[c]c2oc(CC)cc2cc1 + [H]	114.8
benzyl	CCc1ccc2cc(Cc3ccccc3)oc2c1	CCc1[c]c2oc(Cc3ccccc3)cc2cc1 + [H]	114.8
methyl	CCc1ccc2cc(C)oc2c1	CCc1[c]c2oc(C)cc2cc1 + [H]	114.8
aminomethyl	CCc1ccc2cc(CN)oc2c1	CCc1[c]c2oc(CN)cc2cc1 + [H]	114.8
hydroxy	CCc1ccc2cc(O)oc2c1	CCc1[c]c2oc(O)cc2cc1 + [H]	114.8
hydroxymethyl	CCc1ccc2cc(CO)oc2c1	CCc1[c]c2oc(CO)cc2cc1 + [H]	114.9
phenyl	CCc1ccc2cc(-c3ccccc3)oc2c1	CCc1[c]c2oc(-c3ccccc3)cc2cc1 + [H]	114.9
H	CCc1ccc2ccoc2c1	CCc1[c]c2occc2cc1 + [H]	114.9
vinyl	C=Cc1cc2ccc(CC)cc2o1	C=Cc1cc2ccc(CC)[c]c2o1 + [H]	114.9
methoxy	CCc1ccc2cc(OC)oc2c1	CCc1[c]c2oc(OC)cc2cc1 + [H]	114.9
methylthio	CCc1ccc2cc(SC)oc2c1	CCc1[c]c2oc(SC)cc2cc1 + [H]	115.0
acetoxy	CCc1ccc2cc(OC(C)=O)oc2c1	CCc1[c]c2oc(OC(C)=O)cc2cc1 + [H]	115.0
carbamoyl	CCc1ccc2cc(C(N)=O)oc2c1	CCc1[c]c2oc(C(N)=O)cc2cc1 + [H]	115.0
mercapto	CCc1ccc2cc(S)oc2c1	CCc1[c]c2oc(S)cc2cc1 + [H]	115.0
acetyl	CCc1ccc2cc(C(C)=O)oc2c1	CCc1[c]c2oc(C(C)=O)cc2cc1 + [H]	115.1
ethynyl	C#Cc1cc2ccc(CC)cc2o1	C#Cc1cc2ccc(CC)[c]c2o1 + [H]	115.1
fluoro	CCc1ccc2cc(F)oc2c1	CCc1[c]c2oc(F)cc2cc1 + [H]	115.2
chloro	CCc1ccc2cc(Cl)oc2c1	CCc1[c]c2oc(Cl)cc2cc1 + [H]	115.2
bromo	CCc1ccc2cc(Br)oc2c1	CCc1[c]c2oc(Br)cc2cc1 + [H]	115.2
methoxycarbonyl	CCc1ccc2cc(C(=O)OC)oc2c1	CCc1[c]c2oc(C(=O)OC)cc2cc1 + [H]	115.2
formyl	CCc1ccc2cc(C=O)oc2c1	CCc1[c]c2oc(C=O)cc2cc1 + [H]	115.2
carboxy	CCc1ccc2cc(C(=O)O)oc2c1	CCc1[c]c2oc(C(=O)O)cc2cc1 + [H]	115.3
trifluoromethyl	CCc1ccc2cc(C(F)(F)F)oc2c1	CCc1[c]c2oc(C(F)(F)F)cc2cc1 + [H]	115.4
methylsulfonyl	CCc1ccc2cc(S(C)(=O)=O)oc2c1	CCc1[c]c2oc(S(C)(=O)=O)cc2cc1 + [H]	115.4
cyano	CCc1ccc2cc(C#N)oc2c1	CCc1[c]c2oc(C#N)cc2cc1 + [H]	115.5
nitro	CCc1ccc2cc([N+](=O)[O-])oc2c1	CCc1[c]c2oc([N+](=O)[O-])cc2cc1 + [H]	115.7